Conformers, computed (isolated molecules, atoms numbered as in the SMILES, hydrogens last, ±0.004 eV)

C1C[C@@H]2CCNCC[C@@]23CCCS[C@@H]3C1:

conformer,shape,relative energy (eV)
1,differs in other angles,0.000
2,differs in other angles,0.053
3,differs in other angles,0.100
4,differs in other angles,0.228

C1C[C@@H]2CCNCC[C@@]23CCCS[C@H]3C1:

conformer,shape,relative energy (eV)
1,C4 on C3 axial; C8 on C9 equatorial; C10 on C9 axial; S13 on C14 equatorial; C8 on C9 axial; C3 on C9 equatorial; C15 on C14 axial,0.000
2,differs in other angles,0.044
3,differs in other angles,0.224
4,differs in other angles,0.270
5,differs in other angles,0.302

C1C[C@@H]2CCNCC[C@]23CCCS[C@@H]3C1:

conformer,shape,relative energy (eV)
1,C4 on C3 equatorial; C8 on C9 equatorial; C10 on C9 axial; S13 on C14 equatorial; C8 on C9 axial; C3 on C9 equatorial; C15 on C14 axial,0.000
2,C4 on C3 equatorial; C8 on C9 equatorial; C10 on C9 axial; S13 on C14 equatorial; C8 on C9 axial; C3 on C9 equatorial; C15 on C14 axial,0.067
3,differs in other angles,0.288

O=C[C@@H]1NC(=O)[C@@H]1c1ccco1:

conformer,shape,relative energy (eV)
1,O1-C2-C3-N4 -9°; C5-C7-C8-C9 4°,0.000
2,O1-C2-C3-N4 -158°; C5-C7-C8-C9 133°,0.042

CC/C=N/C[S@@](C)=O:

conformer,shape,relative energy (eV)
1,C1-C2-C3-N4 0°; C3-N4-C5-S6 -84°; N4-C5-S6-C7 -58°,0.000
2,C1-C2-C3-N4 -119°; C3-N4-C5-S6 -84°; N4-C5-S6-C7 -58°,0.007
3,C1-C2-C3-N4 121°; C3-N4-C5-S6 -83°; N4-C5-S6-C7 -56°,0.017
4,C1-C2-C3-N4 0°; C3-N4-C5-S6 108°; N4-C5-S6-C7 63°,0.066

CCO[C@@H]1[C@@H](C#N)CCC[C@H]1C(=O)N(B(O)O)c1ccccc1:

conformer,shape,relative energy (eV)
1,C1-C2-O3-C4 -85°; C2-O3-C4-C5 -104°; C10-C11-C12-O13 51°; C11-C12-N14-B15 -22°; C12-N14-B15-O16 162°; O3 on C4 equatorial; C6 on C5 equatorial; C12 on C11 equatorial; hydrogen bond O17-H···O3 1.78 Å,0.000
2,C1-C2-O3-C4 -178°; C2-O3-C4-C5 -111°; C10-C11-C12-O13 82°; C11-C12-N14-B15 11°; C12-N14-B15-O16 6°; O3 on C4 equatorial; C6 on C5 equatorial; C12 on C11 equatorial,0.010
3,C1-C2-O3-C4 69°; C2-O3-C4-C5 -103°; C10-C11-C12-O13 88°; C11-C12-N14-B15 176°; C12-N14-B15-O16 0°; hydrogen bond O16-H···O13 1.78 Å,0.035
4,C1-C2-O3-C4 179°; C2-O3-C4-C5 -87°; C10-C11-C12-O13 97°; C11-C12-N14-B15 -1°; C12-N14-B15-O16 3°,0.254
5,C1-C2-O3-C4 166°; C2-O3-C4-C5 53°; C10-C11-C12-O13 49°; C11-C12-N14-B15 23°; C12-N14-B15-O16 13°; O3 on C4 equatorial; C6 on C5 equatorial; C12 on C11 equatorial,0.384